## Computed conformers of CC(=O)N[C@H]1OC[C@H](P(C)C)C[C@H]1C (isolated molecules, atoms numbered as in the SMILES, hydrogens last, ±0.1 kcal/mol)

{"conformer": "1", "shape": "C1-C2-N4-C5 -168°; C2-N4-C5-O6 92°; C7-C8-P9-C10 171°; N4 on C5 equatorial; P9 on C8 equatorial; C14 on C13 axial", "energy_above_the_lowest_kcal_per_mol": 0.00}
{"conformer": "2", "shape": "C1-C2-N4-C5 -175°; C2-N4-C5-O6 160°; C7-C8-P9-C10 170°; N4 on C5 equatorial; P9 on C8 equatorial; C14 on C13 axial", "energy_above_the_lowest_kcal_per_mol": 0.23}
{"conformer": "3", "shape": "C1-C2-N4-C5 16°; C2-N4-C5-O6 71°; C7-C8-P9-C10 70°; N4 on C5 equatorial; P9 on C8 equatorial; C14 on C13 axial", "energy_above_the_lowest_kcal_per_mol": 0.72}
{"conformer": "4", "shape": "C1-C2-N4-C5 -175°; C2-N4-C5-O6 157°; C7-C8-P9-C10 176°; N4 on C5 equatorial; P9 on C8 equatorial; C14 on C13 axial", "energy_above_the_lowest_kcal_per_mol": 1.07}